Calculated deprotonation enthalpies (gas phase, 298.15 K, from a machine-learned potential, ±2 kJ/mol)

**C=C=CCCO**

{"ion_formed": "C=C=CCC[O-]", "atom": "O", "deprotonation_enthalpy_kj_per_mol": 1552.9}

**Cc1nc(C(=O)O)co1**

{"ion_formed": "Cc1nc(C(=O)[O-])co1", "atom": "O", "deprotonation_enthalpy_kj_per_mol": 1431.6}

**N#CN1CCOC(S)C1**

{"ion_formed": "N#CN1CCOC([S-])C1", "atom": "S", "deprotonation_enthalpy_kj_per_mol": 1413.4}

**N#CCC(O)C[N+](=O)[O-]**

{"ion_formed": "N#CCC(O)[CH-][N+](=O)[O-]", "atom": "C", "deprotonation_enthalpy_kj_per_mol": 1408.0}
{"ion_formed": "N#CCC([O-])C[N+](=O)[O-]", "atom": "O", "deprotonation_enthalpy_kj_per_mol": 1450.6}
{"ion_formed": "N#C[CH-]C(O)C[N+](=O)[O-]", "atom": "C", "deprotonation_enthalpy_kj_per_mol": 1474.7}

**O=COC(=O)C1CCS1**

{"ion_formed": "O=COC(=O)[C-]1CCS1", "atom": "C", "deprotonation_enthalpy_kj_per_mol": 1459.7}

**CC1CCCC1NO**

{"ion_formed": "CC1CCCC1N[O-]", "atom": "O", "deprotonation_enthalpy_kj_per_mol": 1573.0}
{"ion_formed": "CC1CCCC1[N-]O", "atom": "N", "deprotonation_enthalpy_kj_per_mol": 1616.5}